Computed proton affinities (isolated molecules, 298.15 K, from a machine-learned potential, ±0.02 eV):

ClC1CCN(Br)C1

{"ion_formed": "ClC1CC[NH+](Br)C1", "atom": "N", "proton_affinity_ev": 9.226}

O=C(c1nccnn1)C1CCC2CCCCC2CC1

{"ion_formed": "O=C(c1nccn[nH+]1)C1CCC2CCCCC2CC1", "atom": "N", "proton_affinity_ev": 9.426}
{"ion_formed": "O=C(c1nncc[nH+]1)C1CCC2CCCCC2CC1", "atom": "N", "proton_affinity_ev": 9.070}
{"ion_formed": "[OH+]=C(c1nccnn1)C1CCC2CCCCC2CC1", "atom": "O", "proton_affinity_ev": 8.967}
{"ion_formed": "O=C(c1ncc[nH+]n1)C1CCC2CCCCC2CC1", "atom": "N", "proton_affinity_ev": 8.922}

CC#CC(C)=CN

{"ion_formed": "CC#CC(C)=C[NH3+]", "atom": "N", "proton_affinity_ev": 9.324}

CC(=O)CC=CC[N+](=O)[O-]

{"ion_formed": "CC(=[OH+])CC=CC[N+](=O)[O-]", "atom": "O", "proton_affinity_ev": 8.884}